## Computed enthalpies of isomers of C7H10N2O (isolated molecules, 298.15 K, ±0.8 kJ/mol)

isomer,ΔH relative to the lowest isomer listed (kJ/mol)
C=CC/N=C(\CC#N)OC,0.0
C=CC/N=C(/CC#N)OC,18.7